Conformers, calculated (gas phase, atoms numbered as in the SMILES, hydrogens last, ±0.4 kJ/mol):

O=C(C[C@H]1CCC[C@@H]2[C@H](OC(F)(F)F)[C@H]12)C1CCCCC1

conformer,shape,energy above the lowest (kJ/mol)
1,O1-C2-C3-C4 81°; C2-C3-C4-C5 171°; C8-C9-O10-C11 -174°; C9-O10-C11-F12 55°; O1-C2-C16-C17 -133°,0.00
2,O1-C2-C3-C4 15°; C2-C3-C4-C5 68°; C8-C9-O10-C11 -171°; C9-O10-C11-F12 -63°; O1-C2-C16-C17 133°,0.99
3,O1-C2-C3-C4 -20°; C2-C3-C4-C5 170°; C8-C9-O10-C11 103°; C9-O10-C11-F12 -56°; O1-C2-C16-C17 -122°,2.42
4,O1-C2-C3-C4 33°; C2-C3-C4-C5 66°; C8-C9-O10-C11 -168°; C9-O10-C11-F12 59°; O1-C2-C16-C17 -8°,3.11
5,O1-C2-C3-C4 -13°; C2-C3-C4-C5 167°; C8-C9-O10-C11 -165°; C9-O10-C11-F12 61°; O1-C2-C16-C17 92°,3.60

O=C(C[C@H]1CCC[C@H]2[C@@H]1CC[C@H]1CCCO[C@H]12)c1ccoc1

conformer,shape,energy above the lowest (kJ/mol)
1,O1-C2-C3-C4 -33°; C2-C3-C4-C5 158°; O1-C2-C18-C19 0°,0.00
2,O1-C2-C3-C4 19°; C2-C3-C4-C5 61°; O1-C2-C18-C19 2°,2.31
3,O1-C2-C3-C4 -38°; C2-C3-C4-C5 157°; O1-C2-C18-C19 179°,3.95
4,O1-C2-C3-C4 3°; C2-C3-C4-C5 -68°; O1-C2-C18-C19 179°,4.85

O=C(C[C@H]1CCC[C@H]2[C@@H]1CC[C@H]1CCCO[C@@H]12)c1ccoc1

conformer,shape,energy above the lowest (kJ/mol)
1,O1-C2-C3-C4 117°; C2-C3-C4-C5 156°; O1-C2-C18-C19 171°,0.00
2,O1-C2-C3-C4 -100°; C2-C3-C4-C5 70°; O1-C2-C18-C19 1°,4.84
3,O1-C2-C3-C4 -101°; C2-C3-C4-C5 67°; O1-C2-C18-C19 2°,4.94
4,O1-C2-C3-C4 -103°; C2-C3-C4-C5 70°; O1-C2-C18-C19 -178°,7.42
5,O1-C2-C3-C4 -81°; C2-C3-C4-C5 -59°; O1-C2-C18-C19 4°,9.37